**Proton affinities of OCCC1Cc2ccncc2CO1, computed (isolated molecules, 298.15 K, from a machine-learned potential, ±0.6 kcal/mol)**

ion formed	atom	proton affinity (kcal/mol)
OCCC1Cc2cc[nH+]cc2CO1	N	228.0
OCCC1Cc2ccncc2C[OH+]1	O	208.6